Geometry (computed, isolated molecules, Å, at the energy minimum)

22
C10H8N2O2
C -2.233 -0.887 -1.518
C 0.003 -0.868 -0.632
O -3.966 1.929 -0.169
C 1.892 0.404 1.036
C -0.989 -1.455 -1.448
O -4.619 0.353 -1.508
C -0.337 0.302 0.091
H 3.287 0.355 2.664
H 3.223 -1.175 0.402
N -1.576 0.862 0.016
C 2.930 1.050 1.905
H 3.792 1.356 1.312
C 0.627 0.922 0.921
C -2.437 0.273 -0.750
H -0.757 -2.349 -2.011
H 2.531 1.929 2.405
N -3.785 0.914 -0.807
C 1.312 -1.390 -0.502
C 2.224 -0.770 0.308
H 1.579 -2.284 -1.051
H 0.330 1.814 1.456
H -3.031 -1.287 -2.120
SMILES: Cc1ccc2ccc([N+](=O)[O-])nc2c1

27
C15H10ClN
C -1.184 -2.361 1.189
C -0.049 0.962 0.112
C 0.688 3.687 -2.047
H -2.169 -3.980 2.188
H -1.433 -2.726 0.202
C 0.423 -1.112 -1.024
C 0.813 0.976 -2.174
C -0.182 -0.700 2.608
H 1.559 1.228 -4.191
H -0.365 -1.032 4.715
C 1.212 1.734 -3.299
C 0.367 1.679 -1.030
C -0.469 -1.168 1.323
H -1.643 -3.137 4.456
H 0.461 -2.192 -1.003
N 0.312 3.046 -0.986
C 0.833 -0.437 -2.142
H 1.185 -0.977 -3.011
Cl 0.617 5.421 -1.992
H 0.390 0.210 2.727
C -0.601 -1.405 3.729
C -1.606 -3.065 2.310
H 1.440 3.723 -4.079
C -1.316 -2.589 3.584
C 1.152 3.098 -3.249
C -0.028 -0.416 0.128
H -0.407 1.531 0.959
SMILES: Clc1ccc2ccc(-c3ccccc3)cc2n1

17
C9H5BrClN
H -0.199 1.353 -2.287
C 2.137 0.956 1.034
C -0.149 -0.497 0.585
C 1.441 1.188 -0.118
C -1.324 -1.252 0.371
H 1.784 1.925 -0.832
Cl 2.525 -0.321 3.373
H 3.043 1.486 1.281
C -2.045 -1.050 -0.776
H -1.623 -1.972 1.118
C 0.260 0.453 -0.380
C -0.514 0.628 -1.549
Br -3.616 -2.050 -1.078
H -2.247 0.016 -2.643
C 1.629 -0.026 1.919
C -1.651 -0.111 -1.752
N 0.552 -0.725 1.735
SMILES: Clc1ccc2ccc(Br)cc2n1

24
C12H10ClN
H -0.114 1.721 0.440
H -0.981 -3.630 1.460
H 1.786 2.686 -0.438
C 0.550 0.290 -1.028
C -0.557 -0.272 1.056
Cl -2.309 -0.130 4.506
C -1.581 -2.109 2.829
N -1.121 0.182 2.218
H 1.545 0.816 -2.876
H -2.003 -2.766 3.573
H -0.436 2.802 -1.601
C 1.108 1.264 -1.995
C 1.764 2.533 -1.507
H 0.411 2.996 -3.204
H 0.175 -3.090 -0.724
C 0.117 -2.038 -0.477
C -0.035 0.680 0.157
H 2.637 2.879 -2.039
C -1.020 -2.570 1.672
C -0.483 -1.650 0.741
C 0.441 2.603 -2.200
H 1.078 -1.398 -2.264
C -1.594 -0.707 3.033
C 0.619 -1.093 -1.334
SMILES: Clc1ccc2ccc(C3CC3)cc2n1

30
C16H12ClN
C 3.625 0.736 -2.532
C -1.950 -0.344 1.031
H 4.679 -1.123 -2.730
C 3.729 -0.649 -2.529
C 1.270 0.575 -2.001
H -3.312 -1.425 4.506
C -1.894 -0.203 3.468
H 2.321 2.422 -2.276
H 0.124 1.564 2.944
N -1.522 0.001 -0.220
H -1.466 0.217 4.368
H 2.678 -2.503 -2.259
H -3.423 -1.691 0.223
C 1.384 -0.816 -1.998
C -1.388 0.199 2.210
H 4.493 1.345 -2.740
H 0.901 2.160 0.655
C 0.090 1.461 0.809
C 2.400 1.343 -2.268
Cl -4.749 -2.795 2.501
C -0.543 0.873 -0.319
C -0.332 1.130 2.063
C -3.002 -1.283 1.130
C -2.917 -1.111 3.552
C -3.462 -1.647 2.366
H -0.816 0.882 -2.411
C -0.062 1.221 -1.702
C 2.603 -1.424 -2.262
H 0.509 -1.418 -1.785
H 0.033 2.304 -1.795
SMILES: Clc1ccc2ccc(Cc3ccccc3)nc2c1

17
C9H6ClN
H -2.489 -0.250 -1.297
C 0.442 1.233 2.146
N -1.546 0.859 0.828
C -0.939 1.362 1.857
Cl -1.901 2.270 2.979
C -0.705 -1.144 -2.095
C 1.324 -0.810 -0.831
H 2.386 -0.957 -0.689
C 0.602 -0.057 0.124
C 1.206 0.518 1.269
C -1.428 -0.416 -1.183
H 1.236 -1.917 -2.648
C 0.681 -1.343 -1.919
C -0.787 0.142 -0.055
H -1.199 -1.569 -2.956
H 2.266 0.387 1.439
H 0.851 1.691 3.032
SMILES: Clc1ccc2ccccc2n1